Computed enthalpies of isomers (isolated molecules, 298.15 K)

**C10H22O3Si (±3 kJ/mol)**

| isomer | enthalpy above the lowest of these (kJ/mol) |
| --- | --- |
| COC(CCC(C)=O)(OC)[Si](C)(C)C | 141 |
| COCCC(=O)O[C@H](C)C[Si](C)(C)C | 42 |
| CC(C)(C)COC(=O)OC[Si](C)(C)C | 0 |

**C11H14N2 (±2 kJ/mol)**

| isomer | enthalpy above the lowest of these (kJ/mol) |
| --- | --- |
| CC(C)(C)c1ccc(C=[N+]=[N-])cc1 | 143 |
| C=CC/C(=N\C)c1ccc(N)cc1 | 109 |
| C=C(/C=C/CN)c1ccc(N)cc1 | 105 |
| NC/C=C/C=C/c1ccc(N)cc1 | 95 |
| c1nncc2c1C[C@@H]1CCC[C@@H]1C2 | 84 |
| CN(C)c1cccc(CCC#N)c1 | 67 |
| Cc1ccc([C@H](C#N)CCN)cc1 | 28 |
| C[C@](N)(C#N)CCc1ccccc1 | 22 |
| N#CCCCCc1ccc(N)cc1 | 12 |
| CC[C@H](C#N)Cc1ccc(N)cc1 | 7 |
| CCc1c[nH]c2cc(CN)ccc12 | 0 |
| CCc1ccc2c(CN)c[nH]c2c1 | 0 |

**C7H13NO3S (±0.9 kJ/mol)**

| isomer | enthalpy above the lowest of these (kJ/mol) |
| --- | --- |
| C=C[C@H](CN)O/C=C\S(C)(=O)=O | 7 |
| C=C[C@H](CN)O/C=C/S(C)(=O)=O | 0 |

**C13H24BrNOS (±1.1 kJ/mol)**

| isomer | enthalpy above the lowest of these (kJ/mol) |
| --- | --- |
| CC[C@H]1CCS[C@@]2(Br)CCCN(C)[C@]2(CO)C1 | 3 |
| CC[C@H]1CCS[C@@]2(Br)CCCN(C)[C@@]2(CO)C1 | 3 |
| CC[C@H]1CCS[C@]2(Br)CCCN(C)[C@@]2(CO)C1 | 3 |
| CC[C@H]1CCS[C@]2(Br)CCCN(C)[C@]2(CO)C1 | 0 |